## Proton affinities of CC(C)(C)C(CN)CCCl, calculated (gas phase, 298.15 K, from a machine-learned potential, ±0.02 eV)

ion formed: atom; proton affinity (eV)
- CC(C)(C)C(C[NH3+])CCCl: N; 9.828